Calculated conformers (isolated molecules, atoms numbered as in the SMILES, hydrogens last, machine-learned potential, ±0.004 eV)

CC(=O)[C@H]1C=C[C@H](Cc2ccccc2)C=C1:

conformer	shape	ΔE (eV)
1	C1-C2-C4-C5 -46°; C6-C7-C8-C9 61°; C7-C8-C9-C10 -103°	0.000
2	C1-C2-C4-C5 -47°; C6-C7-C8-C9 173°; C7-C8-C9-C10 -76°	0.001
3	C1-C2-C4-C5 -48°; C6-C7-C8-C9 -63°; C7-C8-C9-C10 89°	0.022
4	C1-C2-C4-C5 -47°; C6-C7-C8-C9 -61°; C7-C8-C9-C10 94°	0.023
5	C1-C2-C4-C5 72°; C6-C7-C8-C9 63°; C7-C8-C9-C10 76°	0.058

CC(=O)[C@H]1C=C[C@H](Cl)C=C1:

conformer	shape	ΔE (eV)
1	C1-C2-C4-C5 -47°	0.000
2	C1-C2-C4-C5 162°	0.039

CC(=O)[C@H]1C=C[C@@H](OC(F)(F)F)C=C1:

conformer	shape	ΔE (eV)
1	C1-C2-C4-C5 -44°; C6-C7-O8-C9 -108°; C7-O8-C9-F10 -63°	0.000
2	C1-C2-C4-C5 46°; C6-C7-O8-C9 -132°; C7-O8-C9-F10 64°	0.056
3	C1-C2-C4-C5 165°; C6-C7-O8-C9 -108°; C7-O8-C9-F10 57°	0.077
4	C1-C2-C4-C5 -56°; C6-C7-O8-C9 70°; C7-O8-C9-F10 66°	0.082

CC(=O)[C@H]1C=C[C@H](OC(F)(F)F)C=C1:

conformer	shape	ΔE (eV)
1	C1-C2-C4-C5 -75°; C6-C7-O8-C9 117°; C7-O8-C9-F10 -60°	0.000
2	C1-C2-C4-C5 74°; C6-C7-O8-C9 127°; C7-O8-C9-F10 58°	0.039
3	C1-C2-C4-C5 -46°; C6-C7-O8-C9 -77°; C7-O8-C9-F10 166°	0.088
4	C1-C2-C4-C5 161°; C6-C7-O8-C9 -49°; C7-O8-C9-F10 -166°	0.117

CC(=O)[C@H]1C=C[C@@H](S(C)(=O)=O)C=C1:

conformer	shape	ΔE (eV)
1	C1-C2-C4-C5 77°; C6-C7-S8-C9 63°	0.000
2	C1-C2-C4-C5 -62°; C6-C7-S8-C9 64°	0.051
3	C1-C2-C4-C5 -96°; C6-C7-S8-C9 -61°	0.064

CC(=O)[C@H]1C=C[C@@H](c2ccccc2)C=C1:

conformer	shape	ΔE (eV)
1	C1-C2-C4-C5 -62°; C6-C7-C8-C9 62°	0.000
2	C1-C2-C4-C5 -38°; C6-C7-C8-C9 90°	0.008
3	C1-C2-C4-C5 -40°; C6-C7-C8-C9 84°	0.010
4	C1-C2-C4-C5 75°; C6-C7-C8-C9 72°	0.010
5	C1-C2-C4-C5 62°; C6-C7-C8-C9 72°	0.016